Enthalpies of homolysis, computed (isolated molecules, 298.15 K, ±0.02 eV)

**N#Cc1cc(S)no1**

bond	radicals formed	enthalpy of homolysis (eV)
C-C	[C]#N + Sc1c[c]on1	5.787
C-H	N#Cc1[c]c(S)no1 + [H]	5.331
C-S	N#Cc1c[c]no1 + [SH]	4.012
S-H	N#Cc1cc([S])no1 + [H]	3.706

**COCC1C=C(C(F)F)C1**

bond	radicals formed	enthalpy of homolysis (eV)
C-H	COCC1[C]=C(C(F)F)C1 + [H]	4.865
C-C	COCC1C=[C]C1 + F[CH]F	4.612
C-F	COCC1C=C([CH]F)C1 + [F]	4.562
C-H	[CH2]OCC1C=C(C(F)F)C1 + [H]	4.181
C-H	CO[CH]C1C=C(C(F)F)C1 + [H]	4.105
C-H	COCC1[CH]C(C(F)F)=C1 + [H]	4.039
C-H	COC[C]1C=C(C(F)F)C1 + [H]	3.932
C-H	COCC1C=C([C](F)F)C1 + [H]	3.928
C-O	C[O] + [CH2]C1C=C(C(F)F)C1	3.707
C-O	[CH3] + [O]CC1C=C(C(F)F)C1	3.650
C-C	[CH2]OC + FC(F)C1=C[CH]C1	3.397